Computed bond dissociation enthalpies of CSCC=CCc1ccccc1 (isolated molecules, 298.15 K, ±2 kJ/mol):

bond: radicals formed | bond dissociation enthalpy (kJ/mol)
- C-H: CSCC=CCc1cc[c]cc1 + hydrogen atom, [H] | 472.5
- C-H: CSCC=CCc1[c]cccc1 + hydrogen atom, [H] | 471.1
- C-H: CSCC=CCc1c[c]ccc1 + hydrogen atom, [H] | 470.8
- C-H: CSC[C]=CCc1ccccc1 + hydrogen atom, [H] | 459.4
- C-H: CSCC=[C]Cc1ccccc1 + hydrogen atom, [H] | 455.9
- C-C: [CH2]SC + [CH]=CCc1ccccc1 | 398.9
- C-H: [CH2]SCC=CCc1ccccc1 + hydrogen atom, [H] | 392.9
- C-C: [CH]=CCSC + benzyl radical, [CH2]c1ccccc1 | 375.9
- C-C: [CH2]C=CCSC + phenyl radical, [c]1ccccc1 | 370.1
- C-H: CS[CH]C=CCc1ccccc1 + hydrogen atom, [H] | 349.1
- C-H: CSCC=C[CH]c1ccccc1 + hydrogen atom, [H] | 341.2
- C-S: methyl radical, [CH3] + [S]CC=CCc1ccccc1 | 314.8
- C-S: C[S] + [CH2]C=CCc1ccccc1 | 251.8